Calculated conformers (isolated molecules, atoms numbered as in the SMILES, hydrogens last, machine-learned potential, ±0.1 kcal/mol)

CC(C)C[C@](C)(CS(N)(=O)=O)[C@H]1[C@H]2CCCC[C@H]21:

| conformer | shape | relative energy (kcal/mol) |
| --- | --- | --- |
| 1 | C1-C2-C4-C5 172°; C2-C4-C5-C6 -162°; C4-C5-C7-S8 -172°; C5-C7-S8-N9 76°; C7-S8-N9-H33 134° | 0.00 |
| 2 | C1-C2-C4-C5 -63°; C2-C4-C5-C6 75°; C4-C5-C7-S8 -170°; C5-C7-S8-N9 77°; C7-S8-N9-H33 -101° | 0.80 |
| 3 | C1-C2-C4-C5 -139°; C2-C4-C5-C6 -61°; C4-C5-C7-S8 77°; C5-C7-S8-N9 -171°; C7-S8-N9-H33 114° | 1.02 |
| 4 | C1-C2-C4-C5 96°; C2-C4-C5-C6 -60°; C4-C5-C7-S8 75°; C5-C7-S8-N9 79°; C7-S8-N9-H33 120° | 1.41 |
| 5 | C1-C2-C4-C5 61°; C2-C4-C5-C6 -83°; C4-C5-C7-S8 61°; C5-C7-S8-N9 -178°; C7-S8-N9-H33 117° | 2.11 |

CC(C)C[C@](C)(CS(N)(=O)=O)[C@@H]1[C@H]2CCCC[C@H]21:

| conformer | shape | relative energy (kcal/mol) |
| --- | --- | --- |
| 1 | C1-C2-C4-C5 102°; C2-C4-C5-C6 -59°; C4-C5-C7-S8 -54°; C5-C7-S8-N9 79°; C7-S8-N9-H33 -114° | 0.00 |
| 2 | C1-C2-C4-C5 -63°; C2-C4-C5-C6 79°; C4-C5-C7-S8 -163°; C5-C7-S8-N9 -169°; C7-S8-N9-H33 113° | 0.47 |
| 3 | C1-C2-C4-C5 -174°; C2-C4-C5-C6 161°; C4-C5-C7-S8 67°; C5-C7-S8-N9 80°; C7-S8-N9-H33 119° | 0.64 |
| 4 | C1-C2-C4-C5 65°; C2-C4-C5-C6 -84°; C4-C5-C7-S8 -76°; C5-C7-S8-N9 -92°; C7-S8-N9-H33 108° | 1.36 |
| 5 | C1-C2-C4-C5 -58°; C2-C4-C5-C6 81°; C4-C5-C7-S8 173°; C5-C7-S8-N9 -78°; C7-S8-N9-H33 116° | 1.49 |

CC(C)C[C@](C)(CSc1ccn[nH]1)[C@H]1CCC[C@H](S(N)(=O)=O)NC1:

| conformer | shape | relative energy (kcal/mol) |
| --- | --- | --- |
| 1 | C1-C2-C4-C5 99°; C2-C4-C5-C6 64°; C4-C5-C7-S8 -63°; C5-C7-S8-C9 -96°; C7-S8-C9-C10 111° | 0.00 |
| 2 | C1-C2-C4-C5 91°; C2-C4-C5-C6 -63°; C4-C5-C7-S8 59°; C5-C7-S8-C9 177°; C7-S8-C9-C10 -85° | 0.23 |
| 3 | C1-C2-C4-C5 176°; C2-C4-C5-C6 78°; C4-C5-C7-S8 -176°; C5-C7-S8-C9 -108°; C7-S8-C9-C10 90° | 1.84 |
| 4 | C1-C2-C4-C5 93°; C2-C4-C5-C6 -39°; C4-C5-C7-S8 72°; C5-C7-S8-C9 -92°; C7-S8-C9-C10 -64° | 2.39 |
| 5 | C1-C2-C4-C5 94°; C2-C4-C5-C6 66°; C4-C5-C7-S8 87°; C5-C7-S8-C9 -171°; C7-S8-C9-C10 -80° | 2.48 |

CC(C)C[C@](C)(CSc1ccn[nH]1)[C@H]1CCC[C@@H](S(N)(=O)=O)NC1:

| conformer | shape | relative energy (kcal/mol) |
| --- | --- | --- |
| 1 | C1-C2-C4-C5 -61°; C2-C4-C5-C6 79°; C4-C5-C7-S8 -77°; C5-C7-S8-C9 84°; C7-S8-C9-C10 -103° | 0.00 |
| 2 | C1-C2-C4-C5 -140°; C2-C4-C5-C6 -171°; C4-C5-C7-S8 -79°; C5-C7-S8-C9 102°; C7-S8-C9-C10 52° | 0.72 |
| 3 | C1-C2-C4-C5 -70°; C2-C4-C5-C6 -172°; C4-C5-C7-S8 156°; C5-C7-S8-C9 68°; C7-S8-C9-C10 -106°; hydrogen bond N20-H···N12 2.18 Å | 0.93 |
| 4 | C1-C2-C4-C5 176°; C2-C4-C5-C6 -163°; C4-C5-C7-S8 153°; C5-C7-S8-C9 -93°; C7-S8-C9-C10 -70° | 3.02 |
| 5 | C1-C2-C4-C5 -173°; C2-C4-C5-C6 34°; C4-C5-C7-S8 161°; C5-C7-S8-C9 -96°; C7-S8-C9-C10 -76° | 4.13 |

CC(C)C[C@](C)(CSc1ccn[nH]1)[C@@H]1CCC[C@H](S(N)(=O)=O)NC1:

| conformer | shape | relative energy (kcal/mol) |
| --- | --- | --- |
| 1 | C1-C2-C4-C5 -103°; C2-C4-C5-C6 -63°; C4-C5-C7-S8 -37°; C5-C7-S8-C9 -159°; C7-S8-C9-C10 116° | 0.00 |
| 2 | C1-C2-C4-C5 -176°; C2-C4-C5-C6 45°; C4-C5-C7-S8 117°; C5-C7-S8-C9 81°; C7-S8-C9-C10 -123°; hydrogen bond N13-H···O22 2.08 Å; hydrogen bond N20-H···N12 1.94 Å | 2.02 |
| 3 | C1-C2-C4-C5 -95°; C2-C4-C5-C6 47°; C4-C5-C7-S8 175°; C5-C7-S8-C9 96°; C7-S8-C9-C10 61° | 2.67 |
| 4 | C1-C2-C4-C5 -167°; C2-C4-C5-C6 -71°; C4-C5-C7-S8 60°; C5-C7-S8-C9 -109°; C7-S8-C9-C10 87° | 4.87 |
| 5 | C1-C2-C4-C5 -70°; C2-C4-C5-C6 -161°; C4-C5-C7-S8 -179°; C5-C7-S8-C9 -179°; C7-S8-C9-C10 -86° | 5.32 |

CC(C)C[C@](C)(CSc1ccn[nH]1)[C@@H]1CCC[C@@H](S(N)(=O)=O)NC1:

| conformer | shape | relative energy (kcal/mol) |
| --- | --- | --- |
| 1 | C1-C2-C4-C5 -64°; C2-C4-C5-C6 -39°; C4-C5-C7-S8 67°; C5-C7-S8-C9 -123°; C7-S8-C9-C10 85° | 0.00 |
| 2 | C1-C2-C4-C5 148°; C2-C4-C5-C6 30°; C4-C5-C7-S8 54°; C5-C7-S8-C9 175°; C7-S8-C9-C10 -86° | 0.00 |
| 3 | C1-C2-C4-C5 170°; C2-C4-C5-C6 -43°; C4-C5-C7-S8 -71°; C5-C7-S8-C9 75°; C7-S8-C9-C10 67° | 0.35 |
| 4 | C1-C2-C4-C5 -147°; C2-C4-C5-C6 -39°; C4-C5-C7-S8 69°; C5-C7-S8-C9 87°; C7-S8-C9-C10 60° | 0.39 |
| 5 | C1-C2-C4-C5 -141°; C2-C4-C5-C6 178°; C4-C5-C7-S8 47°; C5-C7-S8-C9 174°; C7-S8-C9-C10 -1° | 1.26 |